**Bond dissociation enthalpies of CC(=O)Oc1ccc(O)nn1, calculated (isolated molecules, 298.15 K, from a machine-learned potential, ±0.5 kcal/mol)**

bond: radicals formed | bond dissociation enthalpy (kcal/mol)
- C-O: C[C]=O + [O]c1ccc(O)nn1 | 79.3
- C-C: [CH3] + O=[C]Oc1ccc(O)nn1 | 93.7
- C-H: [CH2]C(=O)Oc1ccc(O)nn1 + [H] | 98.6
- O-H: CC(=O)Oc1ccc([O])nn1 + [H] | 98.6
- C-O: CC([O])=O + Oc1cc[c]nn1 | 98.8
- C-H: CC(=O)Oc1[c]cc(O)nn1 + [H] | 113.3
- C-H: CC(=O)Oc1c[c]c(O)nn1 + [H] | 113.6
- C-O: CC(=O)Oc1cc[c]nn1 + [OH] | 115.9